Reaction enthalpies from bond strengths (computed, gas phase, 298.15 K, bond dissociation enthalpies in kcal/mol, machine-learned potential, ±0.6 kcal/mol)

CSCC(=O)Nc1cccc(N(C)C)c1 + chlorine (ClCl) -> hydrogen chloride (Cl) + CSC(Cl)C(=O)Nc1cccc(N(C)C)c1; broken H-C in CSCC(=O)Nc1cccc(N(C)C)c1 90.5, Cl-Cl in chlorine (ClCl) 57.8; formed H-Cl in hydrogen chloride (Cl) 103.0, C-Cl in CSC(Cl)C(=O)Nc1cccc(N(C)C)c1 70.6; ΔH 148.3 - 173.6 = -25.3 kcal/mol